# Reaction enthalpies from bond strengths (calculated, gas phase, 298.15 K, bond dissociation enthalpies in kcal/mol, ±0.5 kcal/mol)

C=CC1CC1COC + water, O → methyl hydroperoxide, COO + C=CC1CC1C
Broken: O-C in C=CC1CC1COC 81.5, O-H in water, O 118.6
Formed: O-O in methyl hydroperoxide, COO 44.1, C-H in C=CC1CC1C 97.1
ΔH = 200.1 - 141.2 = 58.9 kcal/mol

C=CC=CC=CC1CC1 + methane, C → propene, C=CC + C=CC=CC1CC1
Broken: C-C in C=CC=CC=CC1CC1 118.2, C-H in methane, C 104.7
Formed: C-C in propene, C=CC 101.1, C-H in C=CC=CC1CC1 112.4
ΔH = 222.9 - 213.5 = 9.4 kcal/mol